Computed positions (Å), a relaxed molecule. Atoms in the order of the SMILES, hydrogens last

## C=C[C@@H](OC/C=C/CO)C(C)(C)C

Double bonds: C1=C2, C6=C7

C3 [C@@H]: H17, O4, C10 clockwise seen from C2
C6=C7 E: C5 and C8 on opposite sides

Positions:
C1 -1.40 -2.37 0.30
C2 -1.61 -1.23 -0.36
C3 -0.75 -0.01 -0.20
O4 -0.22 0.37 -1.47
C5 0.79 -0.51 -1.95
C6 2.07 -0.36 -1.19
C7 2.67 -1.35 -0.53
C8 3.95 -1.20 0.22
O9 3.79 -1.50 1.60
C10 -1.48 1.22 0.37
C11 -2.05 0.86 1.74
C12 -2.61 1.67 -0.55
C13 -0.47 2.35 0.52
H14 -2.04 -3.23 0.16
H15 -0.58 -2.46 1.00
H16 -2.43 -1.15 -1.07
H17 0.07 -0.25 0.48
H18 0.45 -1.55 -1.91
H19 0.93 -0.24 -3.00
H20 2.52 0.63 -1.20
H21 2.20 -2.33 -0.50
H22 4.34 -0.18 0.08
H23 4.69 -1.90 -0.14
H24 3.12 -0.91 1.95
H25 -2.51 1.74 2.19
H26 -2.80 0.08 1.67
H27 -1.26 0.52 2.41
H28 -2.24 1.88 -1.55
H29 -3.39 0.91 -0.63
H30 -3.08 2.57 -0.16
H31 -0.06 2.65 -0.44
H32 -0.95 3.22 0.98
H33 0.36 2.05 1.17